Calculated positions (Å) and forces (eV/Å, ±0.009), distorted molecules. Atoms in the order of the SMILES, hydrogens last

## C=C[C@H](C)S/C=C/C(F)(F)F

Energy above the relaxed shape: 3.308 eV

atom x y z Fx Fy Fz
C1 -0.779 2.289 0.589 -2.080 -1.888 -3.673
C2 -1.003 1.510 -0.546 -0.235 0.076 1.197
C3 0.171 0.759 -1.260 -2.872 4.671 -1.415
C4 -0.031 1.088 -2.847 -1.172 3.224 1.317
S5 0.005 -0.907 -1.153 -0.604 -2.471 -4.763
C6 0.264 -1.241 0.362 -0.809 3.192 9.402
C7 0.355 -2.348 1.092 2.367 -1.202 -0.759
C8 0.725 -2.525 2.557 -2.534 4.811 -1.259
F9 1.918 -2.887 2.904 0.824 -0.416 -0.211
F10 -0.174 -3.250 3.090 -1.461 -3.482 1.453
F11 0.426 -1.303 3.187 1.414 -0.029 -0.347
H12 0.231 2.351 0.843 1.216 0.587 1.001
H13 -1.612 2.845 1.008 0.504 -0.113 0.313
H14 -2.035 1.273 -0.965 1.362 0.553 0.676
H15 1.016 1.261 -0.815 0.973 -0.508 -0.385
H16 -0.065 2.370 -2.924 0.191 -3.812 0.071
H17 0.803 0.702 -3.408 0.139 -0.061 -0.357
H18 -1.050 0.711 -3.256 1.829 0.491 0.897
H19 0.025 -0.291 1.250 0.982 -2.141 -2.980
H20 0.554 -3.198 0.496 -0.031 -1.484 -0.177

## COC(=O)/C=C/[C@H](O)C(C)C

Energy above the relaxed shape: 0.726 eV

atom x y z Fx Fy Fz
C1 -1.834 3.995 -2.091 0.428 -2.781 -0.075
O2 -0.806 3.136 -1.443 -0.639 0.333 -0.533
C3 -1.100 1.805 -1.488 1.366 1.426 0.869
O4 -2.084 1.373 -1.978 -1.568 -0.888 -0.862
C5 -0.034 1.040 -0.806 1.944 3.919 0.384
C6 -0.021 -0.238 -0.690 -3.603 -3.766 -1.145
C7 0.956 -1.107 -0.043 2.127 1.254 0.951
O8 1.476 -2.008 -0.980 0.036 -1.015 -0.028
C9 0.427 -1.883 1.150 0.874 -1.307 -0.352
C10 1.577 -2.751 1.768 -2.289 -1.206 -1.084
C11 -0.132 -0.977 2.166 1.199 0.285 3.535
H12 -1.921 3.674 -3.146 -0.031 0.390 0.594
H13 -2.763 3.810 -1.568 -0.236 0.152 -0.087
H14 -1.496 4.977 -1.975 0.517 1.284 0.101
H15 0.828 1.656 -0.412 -1.115 -0.677 -0.427
H16 -0.956 -0.790 -1.147 1.823 0.909 0.849
H17 1.810 -0.430 0.338 -0.987 -0.807 -0.296
H18 1.765 -1.537 -1.753 0.103 0.300 -0.317
H19 -0.364 -2.555 0.784 0.189 0.086 0.012
H20 1.937 -3.441 0.981 0.056 0.367 0.655
H21 1.163 -3.337 2.620 0.338 0.354 -0.595
H22 2.333 -2.120 2.119 1.275 0.846 0.466
H23 0.636 -0.246 2.586 -0.616 -0.903 -0.661
H24 -0.473 -1.548 3.095 0.280 0.621 -1.307
H25 -0.915 -0.374 1.838 -1.472 0.824 -0.649

## CS(=O)(=O)COC(=O)CCC(=O)O

Energy above the relaxed shape: 4.591 eV

atom x y z Fx Fy Fz
C1 0.710 -0.008 2.264 1.472 -3.220 0.299
S2 -0.063 -1.706 2.359 -7.001 8.318 5.106
O3 -1.521 -1.423 2.874 5.167 -1.674 -1.997
O4 0.877 -2.467 2.995 3.148 -3.857 3.421
C5 -0.048 -2.317 0.870 -1.165 -2.940 -4.265
O6 -0.730 -1.549 -0.037 -1.437 2.425 -2.417
C7 -0.075 -0.633 -0.831 6.063 -1.480 -0.350
O8 1.243 -0.579 -0.812 -6.407 0.130 0.017
C9 -0.973 0.113 -1.857 2.383 -3.889 -0.339
C10 -0.292 1.309 -2.355 3.397 -2.646 3.774
C11 -0.023 2.221 -1.143 4.746 2.304 -16.091
O12 -0.276 2.239 -0.095 -3.537 -0.734 13.402
O13 0.665 3.344 -1.801 -0.488 1.630 5.499
H14 0.012 0.557 1.723 -0.170 1.269 -0.820
H15 1.757 -0.254 1.895 -1.499 0.843 -0.334
H16 0.877 0.296 3.293 -0.632 -0.013 0.166
H17 -0.573 -3.322 0.901 0.844 1.033 0.100
H18 0.967 -2.386 0.598 1.307 -0.448 -0.451
H19 -1.303 -0.654 -2.609 0.813 0.656 0.313
H20 -1.810 0.212 -1.326 -3.611 1.348 2.002
H21 -0.814 1.817 -2.999 -2.972 2.844 -3.476
H22 0.648 0.997 -2.854 -0.353 0.534 0.586
H23 0.746 4.010 -0.876 -0.068 -2.431 -4.146

## [SiH3][C@H]1CC[C@@H]([C@H]2CO2)C1

Energy above the relaxed shape: 5.307 eV

atom x y z Fx Fy Fz
Si1 -2.760 0.226 0.878 -4.203 -2.609 2.391
C2 -1.411 -0.757 0.155 -0.053 2.214 2.508
C3 -1.081 -0.437 -1.201 -5.534 2.792 -6.309
C4 0.256 -0.915 -1.345 3.727 5.453 -3.458
C5 0.908 -0.396 -0.043 6.120 -6.743 -3.241
C6 1.670 0.741 -0.241 2.336 6.981 -2.169
C7 2.936 1.182 0.325 2.057 -5.417 3.478
O8 3.033 0.628 -0.962 -2.030 0.910 0.258
C9 -0.102 -0.334 0.868 -4.688 1.202 6.016
H10 -4.222 -0.353 0.255 2.020 1.090 0.659
H11 -3.022 -0.131 2.522 0.645 0.409 -2.289
H12 -2.687 1.644 0.895 0.332 1.047 -0.462
H13 -1.568 -1.762 0.331 -0.430 -2.253 0.105
H14 -1.974 -0.867 -2.096 2.747 0.765 2.671
H15 -1.223 0.747 -1.508 0.653 -2.578 1.227
H16 0.815 -0.548 -2.370 -1.131 -0.096 2.528
H17 0.268 -1.856 -1.596 0.216 -5.611 0.033
H18 1.768 -1.208 0.276 -1.961 1.524 -0.636
H19 1.113 1.758 -0.547 0.792 -2.467 0.012
H20 3.235 2.171 0.580 0.028 0.678 -0.294
H21 3.477 0.256 1.180 -1.586 3.041 -2.149
H22 0.058 -0.909 1.808 -0.128 0.304 -0.688
H23 -0.229 0.723 1.237 0.073 -0.635 -0.188

## N#C/C=C\C(N)=O

Energy above the relaxed shape: 1.534 eV

atom x y z Fx Fy Fz
N1 1.333 -2.096 0.974 5.649 -3.540 7.247
C2 0.710 -1.697 0.172 -2.359 1.173 -3.064
C3 -0.057 -1.233 -0.783 -3.901 1.464 -6.487
C4 -0.497 0.039 -0.863 -2.597 -1.540 -2.948
C5 -0.454 1.120 0.004 4.148 3.547 4.063
N6 0.445 1.087 1.110 -1.867 -1.655 -3.855
O7 -0.874 2.214 -0.315 -1.365 0.082 -0.380
H8 -0.329 -1.907 -1.701 0.682 1.162 2.034
H9 -1.188 0.458 -1.658 1.037 -1.508 0.265
H10 0.328 1.812 1.722 -0.058 1.761 1.918
H11 0.753 0.193 1.351 0.631 -0.946 1.203

## Sc1ccc(C2CC2)s1

Energy above the relaxed shape: 0.553 eV

atom x y z Fx Fy Fz
S1 0.470 -1.175 4.075 -0.005 0.002 0.001
C2 0.499 -0.651 2.401 0.006 -0.001 0.002
C3 1.366 0.242 1.833 0.000 0.009 -0.008
C4 1.166 0.382 0.433 0.010 0.010 -0.008
C5 0.153 -0.402 -0.050 -0.027 -0.005 0.028
C6 -0.347 -0.517 -1.435 -0.072 -0.104 -0.067
C7 -1.565 0.266 -1.859 -2.301 -1.723 -2.438
C8 -0.207 0.649 -2.372 -0.094 -0.048 -0.110
S9 -0.554 -1.329 1.218 -0.017 -0.008 0.007
H10 -0.592 -0.455 4.463 0.002 -0.006 -0.006
H11 2.112 0.771 2.404 0.005 0.001 0.004
H12 1.752 1.033 -0.198 0.000 0.004 0.002
H13 -0.246 -1.498 -1.880 0.012 0.019 0.004
H14 -2.393 -0.304 -2.675 2.634 1.860 2.650
H15 -2.012 0.905 -1.113 -0.160 -0.046 -0.077
H16 0.028 0.435 -3.402 0.020 0.002 0.012
H17 0.234 1.551 -1.979 -0.015 0.037 0.004